Geometry and vibrations (computed, gas phase, Å, at the energy minimum)

C#Cc1cccc(NC(=O)CN(C)C)c1, C12H14N2O:

29
C#Cc1cccc(NC(=O)CN(C)C)c1
C 0.268 -1.666 -5.237
C -0.311 -1.530 -4.186
C -1.001 -1.370 -2.942
C -2.264 -1.940 -2.752
C -2.912 -1.765 -1.539
C -2.334 -1.036 -0.504
C -1.072 -0.470 -0.695
N -0.410 0.276 0.289
C -0.819 0.574 1.551
O -1.878 0.248 2.054
C 0.182 1.437 2.310
N 1.545 1.302 1.824
C 2.132 0.059 2.308
C 2.359 2.436 2.236
C -0.413 -0.639 -1.912
H 0.774 -1.785 -6.162
H -2.718 -2.508 -3.550
H -3.888 -2.204 -1.388
H -2.841 -0.903 0.436
H 0.516 0.623 0.079
H 0.076 1.190 3.373
H -0.140 2.472 2.179
H 3.130 -0.060 1.890
H 1.523 -0.787 1.993
H 2.206 0.044 3.404
H 3.367 2.316 1.844
H 1.938 3.355 1.834
H 2.421 2.527 3.329
H 0.564 -0.199 -2.064

Harmonic vibrations (cm^-1): 27, 47, 70, 86, 114, 134, 145, 204, 255, 257, 263, 315, 334, 363, 383, 402, 468, 470, 499, 534, 541, 600, 618, 629, 659, 690, 697, 732, 793, 812, 882, 886, 916, 931, 1001, 1004, 1006, 1021, 1070, 1076, 1110, 1125, 1176, 1183, 1189, 1209, 1251, 1281, 1306, 1312, 1331, 1344, 1377, 1440, 1447, 1467, 1487, 1495, 1508, 1509, 1520, 1525, 1579, 1629, 1654, 1759, 2165, 2966, 2970, 2998, 3079, 3084, 3085, 3128, 3131, 3180, 3193, 3213, 3252, 3463, 3535
Zero-point energy: 149.5 kcal/mol
Entropy at 298.15 K (vibrations below 60 cm^-1 counted as 60): 505.6 J/(mol K)
Rotational constants (GHz): 1.073, 0.300, 0.246

C#Cc1cccc(NC(=O)CN)c1, C10H10N2O:

23
C#Cc1cccc(NC(=O)CN)c1
C -2.190 3.683 2.337
C -1.795 2.986 1.434
C -1.329 2.159 0.363
C -1.584 2.508 -0.966
C -1.123 1.687 -1.984
C -0.411 0.522 -1.713
C -0.157 0.177 -0.385
N 0.555 -0.972 -0.015
C 1.057 -1.953 -0.809
O 0.979 -2.002 -2.023
C 1.740 -3.073 -0.033
N 2.014 -2.731 1.359
C -0.616 0.996 0.646
H -2.538 4.297 3.130
H -2.136 3.409 -1.185
H -1.317 1.953 -3.013
H -0.057 -0.114 -2.506
H 0.721 -1.131 0.970
H 2.619 -3.353 -0.613
H 1.054 -3.920 -0.064
H 2.014 -3.556 1.941
H 2.923 -2.301 1.452
H -0.423 0.729 1.677

Harmonic vibrations (cm^-1): 34, 68, 96, 105, 138, 163, 225, 257, 266, 321, 363, 467, 470, 488, 518, 544, 589, 616, 629, 658, 676, 698, 742, 774, 812, 868, 888, 908, 932, 946, 1004, 1006, 1021, 1097, 1110, 1178, 1182, 1189, 1250, 1282, 1332, 1333, 1345, 1394, 1442, 1484, 1525, 1584, 1630, 1655, 1668, 1756, 2166, 3054, 3106, 3183, 3193, 3214, 3253, 3463, 3528, 3544, 3616
Zero-point energy: 114.4 kcal/mol
Entropy at 298.15 K (vibrations below 60 cm^-1 counted as 60): 457.4 J/(mol K)
Rotational constants (GHz): 1.628, 0.416, 0.333